# Tautomeric equilibria (computed, isolated molecules, 298.15 K, from a machine-learned potential, ±0.3 kcal/mol)

| tautomer A | tautomer B | ΔH (A to B) (kcal/mol) | ΔG (A to B) (kcal/mol) |
| --- | --- | --- | --- |
| Sc1ncno1 | S=c1nc[nH]o1 | 15.9 | 16.2 |
| Sc1ncno1 | S=c1[nH]cno1 | 0.4 | 0.7 |
| O=C1CC1F | OC1=C(F)C1 | 24.4 | 23.7 |
| O=C1CC1F | OC1=CC1F | 8.1 | 8.2 |
| C=C(C)C=CC(C)=O | C=C(C)C=CC(=C)O | 10.2 | 10.8 |
| CC#CC1COC1=O | CC#CC1=C(O)OC1 | 25.8 | 25.6 |
| Cn1ncnc1N | Cn1nc[nH]c1=N | 12.6 | 12.3 |
| Cn1ncnc1N | Cn1[nH]cnc1=N | 23.6 | 24.3 |
| CNC(=O)C(N)CCl | CNC(O)C(N)=CCl | 24.8 | 25.4 |
| CNC(=O)C(N)CCl | CN=C(O)C(N)CCl | 13.5 | 13.6 |
| CNC(=O)C(N)CCl | CNC(O)C(=N)CCl | 22.1 | 22.7 |
| CNC(=O)C(N)CCl | CNC(O)=C(N)CCl | 22.3 | 22.3 |
| CCC(N)CC=O | CCC(N)C=CO | 5.4 | 6.0 |
| CSC(Br)CC=O | CSC(Br)C=CO | 6.4 | 7.2 |
| CC(=O)C1CS1 | CC(O)=C1CS1 | 18.1 | 17.9 |
| CC(=O)C1CS1 | C=C(O)C1CS1 | 13.0 | 13.4 |
| O=CCC(=O)B(O)O | O=CC=C(O)B(O)O | -7.4 | -6.1 |
| O=CCC(=O)B(O)O | O=C(C=CO)B(O)O | -5.4 | -4.0 |
| O=[N+]([O-])CC=CCl | [O-][N+](O)=CC=CCl | 5.2 | 5.3 |